A distorted molecule: computed positions (Å) and forces (eV/Å, ±0.009); atoms in the order of the SMILES, hydrogens last

**CN(C)/C=C\C=C\[N+](=O)[O-]**

Energy above the relaxed shape: 1.647 eV

atom x y z Fx Fy Fz
C1 0.525 -1.098 -1.389 -4.484 5.557 4.164
N2 1.156 -1.286 -0.075 -1.259 2.048 -1.816
C3 1.618 -2.545 0.074 3.944 -5.234 0.828
C4 0.925 -0.519 1.024 -0.413 1.097 -0.997
C5 0.155 0.613 1.142 0.697 -0.421 1.664
C6 -0.827 1.216 0.252 1.890 -0.132 2.296
C7 -1.427 2.339 0.582 -1.161 1.560 0.216
N8 -2.433 2.886 -0.368 1.885 2.965 6.827
O9 -2.556 2.322 -1.371 -1.816 -0.916 -4.271
O10 -2.976 3.939 0.140 0.189 -1.991 -2.317
H11 0.592 0.037 -1.673 0.154 -2.112 0.332
H12 0.929 -1.668 -2.086 1.803 -2.649 -2.903
H13 -0.651 -1.253 -1.272 2.300 -0.100 -0.536
H14 2.269 -2.629 1.045 -1.121 0.091 -1.743
H15 2.342 -2.890 -0.824 -1.484 0.904 1.885
H16 0.868 -3.390 0.148 0.319 0.960 -0.063
H17 1.579 -0.795 1.841 -0.225 -0.014 0.154
H18 0.344 1.045 2.178 -0.711 -0.117 -1.602
H19 -1.038 0.846 -0.684 -0.445 -1.039 -1.712
H20 -1.315 2.963 1.472 -0.066 -0.455 -0.404

Bond to hydrogen, length, relaxed length, force on H away from its neighbour:
C1–H11 1.172 1.089 -2.117
C1–H12 0.987 1.086 4.318
C1–H13 1.192 1.093 -2.309
C3–H14 1.172 1.087 -2.073
C3–H15 1.204 1.089 -2.557
C3–H16 1.132 1.094 -0.932
C4–H17 1.082 1.083 -0.016
C5–H18 1.138 1.082 -1.621
C6–H19 1.028 1.079 2.023
C7–H20 1.093 1.076 -0.596